Proton affinities, computed (gas phase, 298.15 K, machine-learned potential, ±2 kJ/mol)

Sc1ccc2nc[nH]c2c1:

| ion formed | atom | proton affinity (kJ/mol) |
| --- | --- | --- |
| Sc1ccc2[nH+]c[nH]c2c1 | N | 949 |
| [SH2+]c1ccc2nc[nH]c2c1 | S | 806 |

Sc1nc2ccc(Br)cc2[nH]1:

| ion formed | atom | proton affinity (kJ/mol) |
| --- | --- | --- |
| [SH2+]c1nc2ccc(Br)cc2[nH]1 | S | 740 |

Sc1nc2ccc(C3CC3)cc2[nH]1:

| ion formed | atom | proton affinity (kJ/mol) |
| --- | --- | --- |
| Sc1[nH]c2cc(C3CC3)ccc2[nH+]1 | N | 958 |
| [SH2+]c1nc2ccc(C3CC3)cc2[nH]1 | S | 764 |